Computed conformers of COC(=O)CNC(=O)[C@H](N)N(C)C (isolated molecules, atoms numbered as in the SMILES, hydrogens last, machine-learned potential, ±0.4 kJ/mol)

conformer: shape | energy above the lowest (kJ/mol)
1: C1-O2-C3-O4 0°; O2-C3-C5-N6 177°; C3-C5-N6-C7 171°; C5-N6-C7-O8 3°; N6-C7-C9-N10 164°; hydrogen bond N10-H···O8 2.13 Å | 0.00
2: C1-O2-C3-O4 1°; O2-C3-C5-N6 176°; C3-C5-N6-C7 -85°; C5-N6-C7-O8 -12°; N6-C7-C9-N10 159°; hydrogen bond N10-H···O8 2.15 Å | 3.04
3: C1-O2-C3-O4 1°; O2-C3-C5-N6 175°; C3-C5-N6-C7 -82°; C5-N6-C7-O8 -10°; N6-C7-C9-N10 83° | 7.40
4: C1-O2-C3-O4 -2°; O2-C3-C5-N6 2°; C3-C5-N6-C7 -81°; C5-N6-C7-O8 -7°; N6-C7-C9-N10 160°; hydrogen bond N10-H···O8 2.15 Å | 7.63
5: C1-O2-C3-O4 0°; O2-C3-C5-N6 -178°; C3-C5-N6-C7 171°; C5-N6-C7-O8 0°; N6-C7-C9-N10 18° | 8.43